Conformers, computed (gas phase, atoms numbered as in the SMILES, hydrogens last, machine-learned potential, ±0.1 kcal/mol):

CO[C@@H]1C[C@H](OC)[C@H]2C[C@@]12OC(=O)c1nccc2ccccc12

{"conformer": "1", "shape": "C1-O2-C3-C4 -84°; C4-C5-O6-C7 77°; C9-C10-O11-C12 92°; C10-O11-C12-O13 -4°; O11-C12-C14-N15 125°", "relative_energy_kcal_per_mol": 0.00}
{"conformer": "2", "shape": "C1-O2-C3-C4 58°; C4-C5-O6-C7 168°; C9-C10-O11-C12 87°; C10-O11-C12-O13 -5°; O11-C12-C14-N15 81°", "relative_energy_kcal_per_mol": 0.20}
{"conformer": "3", "shape": "C1-O2-C3-C4 58°; C4-C5-O6-C7 76°; C9-C10-O11-C12 88°; C10-O11-C12-O13 -5°; O11-C12-C14-N15 53°", "relative_energy_kcal_per_mol": 0.44}
{"conformer": "4", "shape": "C1-O2-C3-C4 -83°; C4-C5-O6-C7 78°; C9-C10-O11-C12 89°; C10-O11-C12-O13 3°; O11-C12-C14-N15 43°", "relative_energy_kcal_per_mol": 0.74}
{"conformer": "5", "shape": "C1-O2-C3-C4 61°; C4-C5-O6-C7 169°; C9-C10-O11-C12 85°; C10-O11-C12-O13 -7°; O11-C12-C14-N15 -35°", "relative_energy_kcal_per_mol": 0.85}

C=C[C@H](CC#N)O/C=C/c1ccncc1

{"conformer": "1", "shape": "C1-C2-C3-C4 -99°; C2-C3-C4-C5 66°; C2-C3-O7-C8 -74°; C3-O7-C8-C9 2°; C8-C9-C10-C11 -159°", "relative_energy_kcal_per_mol": 0.00}
{"conformer": "2", "shape": "C1-C2-C3-C4 114°; C2-C3-C4-C5 174°; C2-C3-O7-C8 -85°; C3-O7-C8-C9 12°; C8-C9-C10-C11 -154°", "relative_energy_kcal_per_mol": 0.28}
{"conformer": "3", "shape": "C1-C2-C3-C4 -116°; C2-C3-C4-C5 65°; C2-C3-O7-C8 -67°; C3-O7-C8-C9 -178°; C8-C9-C10-C11 -168°", "relative_energy_kcal_per_mol": 0.53}
{"conformer": "4", "shape": "C1-C2-C3-C4 121°; C2-C3-C4-C5 67°; C2-C3-O7-C8 -159°; C3-O7-C8-C9 0°; C8-C9-C10-C11 164°", "relative_energy_kcal_per_mol": 0.58}
{"conformer": "5", "shape": "C1-C2-C3-C4 109°; C2-C3-C4-C5 -62°; C2-C3-O7-C8 -80°; C3-O7-C8-C9 6°; C8-C9-C10-C11 -162°", "relative_energy_kcal_per_mol": 0.82}